**Conformers (calculated, gas phase, atoms numbered as in the SMILES, hydrogens last, from a machine-learned potential, ±0.004 eV)**

CC(=O)N[C@@]1(C)C[C@@H](N(C)[C@H]2CC[C@@H](S(N)(=O)=O)S2)CN1

conformer: shape | ΔE (eV)
1: C1-C2-N4-C5 178°; C2-N4-C5-C6 72°; C7-C8-N9-C10 170°; C8-N9-C11-C12 166°; C13-C14-S15-N16 171°; hydrogen bond N21-H···O3 2.22 Å | 0.000
2: C1-C2-N4-C5 178°; C2-N4-C5-C6 -68°; C7-C8-N9-C10 39°; C8-N9-C11-C12 -63°; C13-C14-S15-N16 174° | 0.009
3: C1-C2-N4-C5 -179°; C2-N4-C5-C6 -70°; C7-C8-N9-C10 178°; C8-N9-C11-C12 178°; C13-C14-S15-N16 175° | 0.077
4: C1-C2-N4-C5 177°; C2-N4-C5-C6 -68°; C7-C8-N9-C10 176°; C8-N9-C11-C12 178°; C13-C14-S15-N16 -64° | 0.118
5: C1-C2-N4-C5 173°; C2-N4-C5-C6 70°; C7-C8-N9-C10 -179°; C8-N9-C11-C12 172°; C13-C14-S15-N16 172° | 0.145

CC(=O)N[C@@]1(C)C[C@@H]2CNCC[C@@]2([C@@H](O)[C@@H]2CCCCS2)[C@@H]1Cl

1: C1-C2-N4-C5 -175°; C2-N4-C5-C6 -176°; C12-C13-C14-O15 -39°; C13-C14-O15-H42 176°; C13-C14-C16-C17 -69°; C7 on C8 equatorial; C14 on C13 axial; C22 on C13 equatorial; C14 on C16 equatorial | 0.000
2: C1-C2-N4-C5 -173°; C2-N4-C5-C6 -176°; C12-C13-C14-O15 -36°; C13-C14-O15-H42 -29°; C13-C14-C16-C17 -69°; hydrogen bond O15-H···N10 1.75 Å | 0.167
3: C1-C2-N4-C5 175°; C2-N4-C5-C6 -64°; C12-C13-C14-O15 -38°; C13-C14-O15-H42 179°; C13-C14-C16-C17 -69° | 0.215
4: C1-C2-N4-C5 170°; C2-N4-C5-C6 -62°; C12-C13-C14-O15 -44°; C13-C14-O15-H42 176°; C13-C14-C16-C17 -68° | 0.256
5: C1-C2-N4-C5 174°; C2-N4-C5-C6 -64°; C12-C13-C14-O15 -141°; C13-C14-O15-H42 -170°; C13-C14-C16-C17 -95°; C7 on C8 equatorial; C14 on C13 axial; C22 on C13 equatorial; C14 on C16 equatorial | 0.265

CC(=O)N[C@@]1(C)C[C@@H]2CNCC[C@@]2([C@H](O)[C@H]2CCCCS2)[C@H]1Cl

1: C1-C2-N4-C5 176°; C2-N4-C5-C6 -61°; C12-C13-C14-O15 169°; C13-C14-O15-H42 -172°; C13-C14-C16-C17 63°; C7 on C8 equatorial; C14 on C13 axial; C22 on C13 equatorial; C14 on C16 equatorial | 0.000
2: C1-C2-N4-C5 171°; C2-N4-C5-C6 -61°; C12-C13-C14-O15 -171°; C13-C14-O15-H42 175°; C13-C14-C16-C17 126°; C7 on C8 equatorial; C14 on C13 axial; C22 on C13 equatorial; C14 on C16 equatorial | 0.109
3: C1-C2-N4-C5 177°; C2-N4-C5-C6 45°; C12-C13-C14-O15 169°; C13-C14-O15-H42 -169°; C13-C14-C16-C17 63°; C7 on C8 equatorial; C14 on C13 axial; C22 on C13 equatorial; C14 on C16 equatorial | 0.176
4: C1-C2-N4-C5 -167°; C2-N4-C5-C6 -162°; C12-C13-C14-O15 172°; C13-C14-O15-H42 176°; C13-C14-C16-C17 58° | 0.249

CC(=O)N[C@@]1(C)C[C@@H]2CNCC[C@]2([C@@H](O)[C@H]2CCCCS2)[C@H]1Cl

1: C1-C2-N4-C5 174°; C2-N4-C5-C6 -68°; C12-C13-C14-O15 46°; C13-C14-O15-H42 107°; C13-C14-C16-C17 154° | 0.000
2: C1-C2-N4-C5 176°; C2-N4-C5-C6 37°; C12-C13-C14-O15 54°; C13-C14-O15-H42 30°; C13-C14-C16-C17 158°; hydrogen bond O15-H···N10 1.87 Å | 0.019
3: C1-C2-N4-C5 170°; C2-N4-C5-C6 68°; C12-C13-C14-O15 -63°; C13-C14-O15-H42 -82°; C13-C14-C16-C17 103° | 0.020
4: C1-C2-N4-C5 170°; C2-N4-C5-C6 69°; C12-C13-C14-O15 -64°; C13-C14-O15-H42 -77°; C13-C14-C16-C17 -70° | 0.102
5: C1-C2-N4-C5 170°; C2-N4-C5-C6 -65°; C12-C13-C14-O15 -45°; C13-C14-O15-H42 -64°; C13-C14-C16-C17 156° | 0.105

CC(=O)NC1(C)CCC1

1: C1-C2-N4-C5 -177°; C2-N4-C5-C6 179° | 0.000
2: C1-C2-N4-C5 -175°; C2-N4-C5-C6 67° | 0.043
3: C1-C2-N4-C5 12°; C2-N4-C5-C6 75° | 0.149
4: C1-C2-N4-C5 -3°; C2-N4-C5-C6 -65° | 0.195
5: C1-C2-N4-C5 0°; C2-N4-C5-C6 -179° | 0.240

CC(=O)N[C@@]1(C)CC[C@@H]2CCO[C@@H]21

1: C1-C2-N4-C5 -176°; C2-N4-C5-C6 61° | 0.000
2: C1-C2-N4-C5 173°; C2-N4-C5-C6 -65° | 0.001
3: C1-C2-N4-C5 -176°; C2-N4-C5-C6 61° | 0.026
4: C1-C2-N4-C5 -179°; C2-N4-C5-C6 177° | 0.040
5: C1-C2-N4-C5 174°; C2-N4-C5-C6 -67° | 0.068